Heats of reaction, calculated (gas phase, 298.15 K, from a machine-learned potential, ±0.9 kcal/mol)

reaction: reaction enthalpy (kcal/mol)
COP(=O)(OC)Oc1ccc(NC(C)=O)o1 + O -> CO + COP(=O)(O)Oc1ccc(NC(C)=O)o1: 3.0
COP(=O)(OC)Oc1ccc(NC(C)=O)o1 + ClCl -> COP(=O)(OC)Oc1oc(NC(C)=O)cc1Cl + Cl: -25.1
COP(=O)(OC)Oc1ccc(NC(C)=O)o1 + ClCl -> COP(=O)(OCCl)Oc1ccc(NC(C)=O)o1 + Cl: -27.6
COP(=O)(OC)Oc1ccc(NC(C)=O)o1 + O -> CC(=O)O + COP(=O)(OC)Oc1ccc(N)o1: 2.2